# Car of single atoms of H and O, H14O11, calculated

Start (Å):
O -3.36 0.08 -0.06
O -1.39 -0.06 0.09
H -0.39 0.10 -0.03
H 0.55 0.10 -0.02
H 1.49 -0.04 -0.02
O 2.50 0.04 0.05
H 3.32 0.22 -0.04
O 3.25 1.17 -0.02
H 2.50 1.28 -0.07
O 1.56 1.37 0.05
O 1.10 2.25 -0.03
O 0.45 2.65 0.09
H -0.56 2.61 -0.05
O -1.45 2.46 0.06
H -1.87 1.63 0.09
O -2.66 1.29 -0.01
H -3.23 0.93 0.10
H -1.10 -1.04 0.01
H -2.81 -0.95 -0.09
H -2.34 -1.83 -0.04
H -1.51 -1.76 0.07
H 2.82 -0.94 0.04
O 1.02 -0.96 -0.01
H 1.47 -1.81 -0.02
O 2.48 -1.72 0.10

Relaxed: 2 H2O2, 4 H2O, O3 and H2 (hydrogen)
Energy released: 97.6 eV, ±2%

Relaxed positions (Å):
O -1.67 1.50 -1.69
O -0.08 -0.59 -1.07
H -0.05 -0.63 -0.10
H -0.37 0.26 1.93
H 1.14 0.16 1.63
O 3.00 0.11 0.60
H 2.84 -0.85 0.61
O 2.69 0.42 -0.79
H 2.25 1.27 -0.65
O 1.16 2.66 0.51
O 0.24 3.34 -0.07
O -0.43 4.12 0.66
H -2.20 2.00 2.34
O -1.65 1.51 1.72
H -2.19 1.39 0.92
O -2.77 1.17 -0.81
H -3.36 0.69 -1.40
H 0.85 -0.52 -1.31
H -1.07 0.74 -1.52
H -1.19 -1.74 -3.17
H -1.44 -1.90 -3.85
H 2.42 -3.13 1.53
O 0.34 -0.37 1.73
H 1.29 -2.09 1.48
O 2.05 -2.43 1.00


# Heart of single atoms of H, H20

Start (Å):
H -0.03 1.52 -0.00
H 0.66 2.81 0.00
H 1.89 3.54 -0.06
H 3.31 3.32 -0.02
H 4.42 2.50 0.03
H 4.77 1.08 -0.06
H 4.31 -0.36 0.12
H 3.32 -1.28 0.05
H 2.44 -2.34 -0.04
H 1.25 -3.41 -0.04
H 0.34 -4.45 0.02
H -1.25 -3.32 -0.03
H -2.32 -2.35 0.10
H -3.49 -1.47 0.03
H -4.22 -0.29 0.11
H -4.79 1.13 0.04
H -4.40 2.46 0.07
H -3.24 3.48 -0.01
H -1.93 3.49 0.08
H -0.79 2.82 0.07

Relaxed: 10 H2 (hydrogen)
Energy released: 25.1 eV, ±2%


# Heart of single atoms of Mg and O, Mg9O11

Start (Å):
Mg -0.00 2.17 -0.02
Mg 0.90 3.91 0.02
O 2.57 5.13 0.14
Mg 4.70 4.79 0.03
Mg 6.21 3.50 0.01
Mg 6.85 1.69 0.02
Mg 6.15 -0.30 -0.01
O 5.02 -2.00 -0.02
O 3.36 -3.38 -0.01
Mg 1.84 -4.78 0.07
O 0.44 -6.30 0.03
O -1.81 -4.87 -0.03
O -3.21 -3.37 -0.09
O -4.91 -1.98 -0.01
Mg -6.19 -0.29 0.04
O -6.75 1.58 -0.01
Mg -6.38 3.46 -0.05
O -4.73 4.96 0.04
O -2.68 4.95 -0.03
O -0.85 4.09 0.04

Relaxed: Mg9O11
Energy released: 3425 kJ/mol, ±2%

Relaxed positions (Å):
Mg -5.86 3.43 0.41
Mg -2.68 5.30 0.50
O -0.96 4.78 0.37
Mg 0.46 3.71 0.24
Mg 2.47 1.65 0.10
Mg 4.13 -0.75 0.01
Mg 5.43 -3.33 -0.04
O 5.70 -5.21 0.36
O 6.64 -4.63 -0.81
Mg 7.12 -6.38 -0.18
O 8.42 -7.69 0.06
O 5.71 -7.56 -1.69
O 4.61 -7.21 -2.02
O -7.30 2.27 0.19
Mg -8.37 3.73 0.24
O -7.20 5.12 0.46
Mg -5.63 6.09 0.52
O -4.51 7.71 0.46
O -3.23 7.32 0.47
O -4.42 4.63 0.55

Heated to 2200 K, 1.5 ps at each temperature: Mg8O9 and MgO2


# Pair of linked rings of single atoms of H and O, H10O14

Start (Å):
O 2.01 0.09 0.01
H 1.79 1.07 0.00
O 0.94 1.68 0.07
O 0.07 2.10 0.03
H -1.17 1.75 0.07
O -1.59 1.07 -0.02
O -1.90 -0.04 -0.09
H -1.69 -0.96 -0.07
H -1.02 -1.84 -0.02
H -0.02 -1.96 0.10
O 0.89 -1.67 -0.06
O 1.68 -0.98 -0.03
O 4.10 -0.07 0.08
O 3.70 0.03 0.92
H 2.98 0.08 1.80
O 2.03 0.02 2.04
H 0.97 -0.03 1.74
H 0.35 -0.05 0.91
O 0.17 0.01 -0.01
O 0.29 0.01 -0.82
H 0.95 0.04 -1.68
H 2.03 -0.03 -2.01
O 3.01 0.02 -1.81
O 3.73 -0.05 -1.03

Relaxed: H2O2, 3 HO2, H2O, HO, H2 and 2 O2 (oxygen)
Energy released: 8358 kJ/mol, ±2%

Relaxed positions (Å):
O (2.82, 0.94, -0.61); H (2.01, 1.40, -0.93); O (0.26, 1.87, -1.07); O (0.12, 2.66, -0.02); H (-0.86, 2.63, 0.18); O (-2.48, 2.66, 0.46); O (-3.04, 1.59, 1.00); H (-2.31, 0.90, 1.02); H (-1.55, -3.95, -0.17); H (-1.45, -3.22, -0.28); O (1.75, -2.66, -0.23); O (2.37, -1.94, -0.97); O (5.31, -0.60, 0.88); O (4.58, -0.63, 1.84); H (2.10, 0.31, 1.16); O (1.45, -0.04, 1.78); H (1.86, -0.83, 2.16); H (-0.12, -0.13, 1.21); O (-1.05, -0.12, 0.90); O (-0.96, -0.64, -0.44); H (-0.81, 0.17, -0.95); H (4.03, 0.30, -1.96); O (4.54, -0.13, -2.67); O (5.77, -0.26, -2.17)